## Computed electron affinities of radicals (isolated molecules, 298.15 K, ±1.9 kJ/mol)

radical: anion, electron affinity (kJ/mol)
- N#Cc1cc([O])[nH]n1: N#Cc1cc([O-])[nH]n1, 288.5
- N#CC1=N[N]C(O)=C1: N#Cc1cc(O)[n-]n1, 336.0
- CCC1C[C](C#N)CO1: CCC1C[C-](C#N)CO1, 148.5
- [O]C(=O)C=CO: O=C([O-])C=CO, 383.1
- [O]C=CC(=O)O: O=C(O)C=C[O-], 322.5
- C1CCC2O[N]CC2C1: C1CCC2O[N-]CC2C1, 20.5
- [O]CNCC(F)(F)F: [O-]CNCC(F)(F)F, 239.4
- OC[N]CC(F)(F)F: OC[N-]CC(F)(F)F, 179.5
- N#Cc1cc(C[O])on1: N#Cc1cc(C[O-])on1, 283.9
- C=C(C)CC([O])CO: C=C(C)CC([O-])CO, 257.2
- C=C(C)CC(O)C[O]: C=C(C)CC(O)C[O-], 241.2